**Reaction enthalpies from bond strengths, calculated (isolated molecules, 298.15 K, bond dissociation enthalpies in kJ/mol, ±2 kJ/mol)**

N#CCc1cncs1 + ClCl -> N#CC(Cl)c1cncs1 + Cl: ΔH -93.9 kJ/mol
  broken: C-H in N#CCc1cncs1 337.0, Cl-Cl in ClCl 242.0
  formed: C-Cl in N#CC(Cl)c1cncs1 241.8, H-Cl in Cl 431.1